Bond strengths (calculated, gas phase, 298.15 K, ±0.6 kcal/mol)

OB(O)NCc1nnsn1:

{"bond": "C-H", "radicals_formed": "OB(O)N[CH]c1nnsn1 + [H]", "bond_dissociation_enthalpy_kcal_per_mol": 79.4}
{"bond": "C-N", "radicals_formed": "[NH]B(O)O + [CH2]c1nnsn1", "bond_dissociation_enthalpy_kcal_per_mol": 87.2}
{"bond": "C-C", "radicals_formed": "[CH2]NB(O)O + [c]1nnsn1", "bond_dissociation_enthalpy_kcal_per_mol": 102.8}
{"bond": "N-H", "radicals_formed": "OB(O)[N]Cc1nnsn1 + [H]", "bond_dissociation_enthalpy_kcal_per_mol": 111.7}
{"bond": "O-H", "radicals_formed": "[O]B(O)NCc1nnsn1 + [H]", "bond_dissociation_enthalpy_kcal_per_mol": 118.9}
{"bond": "B-N", "radicals_formed": "O[B]O + [NH]Cc1nnsn1", "bond_dissociation_enthalpy_kcal_per_mol": 126.2}
{"bond": "B-O", "radicals_formed": "[OH] + O[B]NCc1nnsn1", "bond_dissociation_enthalpy_kcal_per_mol": 146.4}

OB(O)NNc1sccc1NCc1cccc(COC2CCC2)c1:

{"bond": "N-N", "radicals_formed": "[NH]B(O)O + [NH]c1sccc1NCc1cccc(COC2CCC2)c1", "bond_dissociation_enthalpy_kcal_per_mol": 45.9}
{"bond": "C-N", "radicals_formed": "[NH]c1ccsc1NNB(O)O + [CH2]c1cccc(COC2CCC2)c1", "bond_dissociation_enthalpy_kcal_per_mol": 53.5}
{"bond": "N-H", "radicals_formed": "OB(O)N[N]c1sccc1NCc1cccc(COC2CCC2)c1 + [H]", "bond_dissociation_enthalpy_kcal_per_mol": 63.1}
{"bond": "C-O", "radicals_formed": "[CH2]c1cccc(CNc2ccsc2NNB(O)O)c1 + [O]C1CCC1", "bond_dissociation_enthalpy_kcal_per_mol": 74.9}
{"bond": "C-N", "radicals_formed": "[NH]NB(O)O + [c]1sccc1NCc1cccc(COC2CCC2)c1", "bond_dissociation_enthalpy_kcal_per_mol": 80.5}
{"bond": "C-H", "radicals_formed": "OB(O)NNc1sccc1N[CH]c1cccc(COC2CCC2)c1 + [H]", "bond_dissociation_enthalpy_kcal_per_mol": 83.7}
{"bond": "C-H", "radicals_formed": "OB(O)NNc1sccc1NCc1cccc([CH]OC2CCC2)c1 + [H]", "bond_dissociation_enthalpy_kcal_per_mol": 85.4}
{"bond": "N-H", "radicals_formed": "OB(O)[N]Nc1sccc1NCc1cccc(COC2CCC2)c1 + [H]", "bond_dissociation_enthalpy_kcal_per_mol": 86.5}
{"bond": "N-H", "radicals_formed": "OB(O)NNc1sccc1[N]Cc1cccc(COC2CCC2)c1 + [H]", "bond_dissociation_enthalpy_kcal_per_mol": 87.8}
{"bond": "C-O", "radicals_formed": "[O]Cc1cccc(CNc2ccsc2NNB(O)O)c1 + [CH]1CCC1", "bond_dissociation_enthalpy_kcal_per_mol": 92.3}
{"bond": "C-H", "radicals_formed": "OB(O)NNc1sccc1NCc1cccc(CO[C]2CCC2)c1 + [H]", "bond_dissociation_enthalpy_kcal_per_mol": 96.6}
{"bond": "C-C", "radicals_formed": "[CH2]Nc1ccsc1NNB(O)O + [c]1cccc(COC2CCC2)c1", "bond_dissociation_enthalpy_kcal_per_mol": 97.9}
{"bond": "C-H", "radicals_formed": "OB(O)NNc1sccc1NCc1cccc(COC2C[CH]C2)c1 + [H]", "bond_dissociation_enthalpy_kcal_per_mol": 100.9}
{"bond": "C-H", "radicals_formed": "OB(O)NNc1sccc1NCc1cccc(COC2[CH]CC2)c1 + [H]", "bond_dissociation_enthalpy_kcal_per_mol": 101.7}
{"bond": "C-C", "radicals_formed": "OB(O)NNc1sccc1NCc1c[c]ccc1 + [CH2]OC1CCC1", "bond_dissociation_enthalpy_kcal_per_mol": 102.1}
{"bond": "B-N", "radicals_formed": "O[B]O + [NH]Nc1sccc1NCc1cccc(COC2CCC2)c1", "bond_dissociation_enthalpy_kcal_per_mol": 102.3}
{"bond": "C-N", "radicals_formed": "OB(O)NNc1[c]ccs1 + [NH]Cc1cccc(COC2CCC2)c1", "bond_dissociation_enthalpy_kcal_per_mol": 104.9}
{"bond": "C-H", "radicals_formed": "OB(O)NNc1sccc1NCc1c[c]cc(COC2CCC2)c1 + [H]", "bond_dissociation_enthalpy_kcal_per_mol": 112.2}
{"bond": "C-H", "radicals_formed": "OB(O)NNc1sccc1NCc1[c]c(COC2CCC2)ccc1 + [H]", "bond_dissociation_enthalpy_kcal_per_mol": 112.5}
{"bond": "C-H", "radicals_formed": "OB(O)NNc1sccc1NCc1cc[c]c(COC2CCC2)c1 + [H]", "bond_dissociation_enthalpy_kcal_per_mol": 112.9}
{"bond": "C-H", "radicals_formed": "OB(O)NNc1sccc1NCc1[c]ccc(COC2CCC2)c1 + [H]", "bond_dissociation_enthalpy_kcal_per_mol": 113.0}
{"bond": "C-H", "radicals_formed": "OB(O)NNc1sc[c]c1NCc1cccc(COC2CCC2)c1 + [H]", "bond_dissociation_enthalpy_kcal_per_mol": 115.1}
{"bond": "C-H", "radicals_formed": "OB(O)NNc1s[c]cc1NCc1cccc(COC2CCC2)c1 + [H]", "bond_dissociation_enthalpy_kcal_per_mol": 115.7}
{"bond": "O-H", "radicals_formed": "[O]B(O)NNc1sccc1NCc1cccc(COC2CCC2)c1 + [H]", "bond_dissociation_enthalpy_kcal_per_mol": 119.2}
{"bond": "B-O", "radicals_formed": "[OH] + O[B]NNc1sccc1NCc1cccc(COC2CCC2)c1", "bond_dissociation_enthalpy_kcal_per_mol": 147.5}